Geometry of CC(=O)NCSCCc1ccccc1, C11H15NOS (computed, gas phase, Å, at the energy minimum)

Rotational constants (GHz): 0.701, 0.598, 0.382

29
C11H15NOS
S 0.253 1.513 2.260
H -0.376 -3.017 0.012
H 0.627 3.653 1.360
H -0.383 -2.048 -2.911
H -0.637 -3.955 1.506
H 1.642 2.464 0.565
H -2.385 -1.329 -1.642
C -1.501 0.513 -0.988
C 0.625 2.661 0.908
C 0.031 -1.977 1.875
N 0.687 -1.008 1.172
C -1.506 -0.700 -1.671
H 1.650 -0.298 2.822
C 1.310 0.081 1.863
C 0.740 0.928 -1.736
C -0.381 1.342 -1.012
H -0.095 3.453 -0.941
O 0.059 -2.032 3.091
C -0.728 -2.978 1.041
H -1.781 -2.699 1.039
H 0.485 -0.907 0.191
H -1.361 2.856 0.122
C -0.363 2.642 -0.259
H 1.616 1.564 -1.774
H 1.620 -0.592 -2.966
C -0.382 -1.106 -2.381
H -2.372 0.817 -0.423
C 0.744 -0.287 -2.411
H 2.161 0.446 1.292